Reaction energies (calculated, gas phase, 298.15 K, from a machine-learned potential, ±1 kcal/mol)

reaction,heat of reaction (kcal/mol),ΔG (kcal/mol)
CC(=O)Oc1ccc2ccc(C(=O)O)cc2n1 + methanol (CO) -> COC(=O)c1ccc2ccc(OC(C)=O)nc2c1 + water (O),-5.0,-3.9
COC(=O)c1ccc2ccc(OC(C)=O)nc2c1[N+](=O)[O-] + water (O) -> COC(=O)c1ccc2ccc(OC(C)=O)nc2c1 + nitric acid (O[N+](=O)[O-]),20.8,19.1
ethane (CC) + COC(=O)c1ccc2ccc(OC=O)nc2c1 -> COC(=O)c1ccc2ccc(OC(C)=O)nc2c1 + methane (C),-9.4,-8.7
COC(=O)c1cc2nc(OC(C)=O)ccc2cc1[N+](=O)[O-] + water (O) -> COC(=O)c1ccc2ccc(OC(C)=O)nc2c1 + nitric acid (O[N+](=O)[O-]),23.1,21.5